Computed conformers of C=C([C@H]1CCCCS1)N(C)C (isolated molecules, atoms numbered as in the SMILES, hydrogens last, from a machine-learned potential, ±0.1 kcal/mol):

conformer: shape | relative energy (kcal/mol)
1: C1-C2-C3-C4 -46°; C1-C2-N9-C10 2°; C2 on C3 equatorial | 0.00
2: C1-C2-C3-C4 -75°; C1-C2-N9-C10 -2°; C2 on C3 equatorial | 0.63
3: C1-C2-C3-C4 132°; C1-C2-N9-C10 132°; C2 on C3 equatorial | 0.97
4: C1-C2-C3-C4 97°; C1-C2-N9-C10 0°; C2 on C3 equatorial | 1.25